Relaxed molecules, calculated positions (Å). Atoms in no particular order

28
C11H14NPS
H -1.393 3.434 -2.560
C -0.256 2.606 -0.937
C -3.729 2.205 -2.199
H 2.523 -3.204 2.479
C -2.552 2.049 -1.396
P 0.963 -1.842 1.218
C 2.617 -2.506 1.648
H 0.923 -3.694 -0.404
H 0.744 1.044 1.920
H 2.112 -1.431 -0.914
C 1.427 -0.865 -0.279
C 0.978 1.565 0.994
H 0.646 3.146 -1.190
S 2.291 0.671 0.113
H 0.053 -4.088 1.091
H 3.078 -3.018 0.802
N -4.681 2.330 -2.847
C -0.257 1.747 0.164
H -1.421 0.366 1.317
C -1.392 2.764 -1.713
C -2.563 1.184 -0.303
C 0.251 -3.303 0.362
H -0.696 -3.031 -0.102
H 0.533 -0.641 -0.863
C -1.418 1.038 0.469
H 1.428 2.526 1.241
H 3.259 -1.685 1.963
H -3.462 0.633 -0.067

Bonds of each atom but hydrogen, with their lengths:
C2: H13 1.081, C18 1.396, C20 1.385
C3: C5 1.433, N17 1.158
C5: C3 1.433, C20 1.399, C21 1.394
P6: C7 1.833, C11 1.847, C22 1.837
C7: H4 1.089, P6 1.833, H16 1.091, H27 1.089
C11: P6 1.847, H10 1.092, S14 1.805, H24 1.091
C12: H9 1.088, S14 1.816, C18 1.499, H26 1.090
S14: C11 1.805, C12 1.816
N17: C3 1.158
C18: C2 1.396, C12 1.499, C25 1.394
C20: H1 1.080, C2 1.385, C5 1.399
C21: C5 1.394, C25 1.389, H28 1.081
C22: P6 1.837, H8 1.091, H15 1.089, H23 1.089
C25: C18 1.394, H19 1.082, C21 1.389

Triple bond: C3#N17
Aromatic bonds: C2:C18, C2:C20, C5:C20, C5:C21, C18:C25, C21:C25

SMILES: CP(C)CSCc1ccc(C#N)cc1

Atoms in the order of the SMILES: C22, P6, C7, C11, S14, C12, C18, C25, C21, C5, C3, N17, C20, C2


23
C11H9FO2
C -0.335 1.967 -2.499
H 2.926 0.957 -0.679
C 2.025 1.254 -1.195
C -0.382 1.132 -1.390
H -1.688 -1.068 3.448
H -1.229 2.259 -3.028
C 0.896 2.431 -2.924
C -0.491 -1.873 1.781
C 0.796 0.771 -0.731
F 0.945 3.241 -3.989
C 0.821 -0.156 0.425
O -1.402 0.241 1.216
H -1.831 -3.639 1.726
C 2.083 2.094 -2.293
H -2.659 -2.036 1.394
O 1.857 -0.609 0.874
H 3.018 2.484 -2.665
C -1.256 -1.988 3.085
H -1.334 0.774 -1.034
C -1.837 -2.568 1.851
H -0.840 -2.650 3.827
C -0.481 -0.546 1.141
H 0.396 -2.472 1.660

Bonds of each atom but hydrogen, with their lengths:
C1: C4 1.389, H6 1.079, C7 1.382
C3: H2 1.080, C9 1.400, C14 1.384
C4: C1 1.389, C9 1.397, H19 1.078
C7: C1 1.382, F10 1.339, C14 1.386
C8: C18 1.516, C20 1.516, C22 1.473, H23 1.077
C9: C3 1.400, C4 1.397, C11 1.482
F10: C7 1.339
C11: C9 1.482, O16 1.217, C22 1.536
O12: C22 1.214
C14: C3 1.384, C7 1.386, H17 1.079
O16: C11 1.217
C18: H5 1.079, C8 1.516, C20 1.482, H21 1.078
C20: C8 1.516, H13 1.078, H15 1.081, C18 1.482
C22: C8 1.473, C11 1.536, O12 1.214

Double bonds: C11=O16, O12=C22
Aromatic bonds: C1:C4, C1:C7, C3:C9, C3:C14, C4:C9, C7:C14

SMILES: O=C(C(=O)C1CC1)c1ccc(F)cc1

Atoms in the order of the SMILES: O16, C11, C22, O12, C8, C20, C18, C9, C3, C14, C7, F10, C1, C4